Bond dissociation enthalpies (computed, gas phase, 298.15 K, from a machine-learned potential, ±1.9 kJ/mol)

S=CC1CCC1

bond: radicals formed; bond dissociation enthalpy (kJ/mol)
C-H: S=C[C]1CCC1 + [H]; 322
C-C: [CH]=S + [CH]1CCC1; 362
C-H: S=[C]C1CCC1 + [H]; 379
C-H: S=CC1[CH]CC1 + [H]; 419
C-H: S=CC1C[CH]C1 + [H]; 420

S=CCc1ccccc1

C-C: [CH]=S + [CH2]c1ccccc1; 305
C-H: S=C[CH]c1ccccc1 + [H]; 308
C-C: [CH2]C=S + [c]1ccccc1; 347
C-H: S=[C]Cc1ccccc1 + [H]; 387
C-H: S=CCc1[c]cccc1 + [H]; 471
C-H: S=CCc1c[c]ccc1 + [H]; 471
C-H: S=CCc1cc[c]cc1 + [H]; 473

S=CCl

C-Cl: [CH]=S + [Cl]; 333
C-H: S=[C]Cl + [H]; 389

S=COc1ccccc1

C-O: [CH]=S + [O]c1ccccc1; 298
C-O: [O]C=S + [c]1ccccc1; 324
C-H: S=[C]Oc1ccccc1 + [H]; 399
C-H: S=COc1c[c]ccc1 + [H]; 473
C-H: S=COc1cc[c]cc1 + [H]; 475
C-H: S=COc1[c]cccc1 + [H]; 480

S=Cc1ccccc1

C-H: S=[C]c1ccccc1 + [H]; 386
C-C: [CH]=S + [c]1ccccc1; 427
C-H: S=Cc1c[c]ccc1 + [H]; 472
C-H: S=Cc1cc[c]cc1 + [H]; 472
C-H: S=Cc1[c]cccc1 + [H]; 474

S=Cc1ccco1

C-H: S=[C]c1ccco1 + [H]; 382
C-C: [CH]=S + [c]1ccco1; 466
C-H: S=Cc1cc[c]o1 + [H]; 500
C-H: S=Cc1c[c]co1 + [H]; 503
C-H: S=Cc1[c]cco1 + [H]; 505

S=Cc1ccncc1

C-H: S=[C]c1ccncc1 + [H]; 381
C-C: [CH]=S + [c]1ccncc1; 417
C-H: S=Cc1c[c]ncc1 + [H]; 450
C-H: S=Cc1[c]cncc1 + [H]; 476

C=C(C)C=[N+](C)[O-]

C-C: C=[C]C=[N+](C)[O-] + [CH3]; 345
C-H: [CH2]C(=C)C=[N+](C)[O-] + [H]; 374
C-H: [CH2][N+]([O-])=CC(=C)C + [H]; 384
C-H: [CH]=C(C)C=[N+](C)[O-] + [H]; 465
C-H: C=C(C)[C]=[N+](C)[O-] + [H]; 467
C-C: C=[C]C + [CH]=[N+](C)[O-]; 495